Bonds broken and formed (calculated, isolated molecules, 298.15 K, bond dissociation enthalpies in kcal/mol, ±0.6 kcal/mol):

CCC(NC(=O)c1ccccc1)OC + hydrogen ([H][H]) → benzene (c1ccccc1) + CCC(NC=O)OC; broken C-C in CCC(NC(=O)c1ccccc1)OC 100.8, H-H in hydrogen ([H][H]) 104.1; formed C-H in benzene (c1ccccc1) 112.6, C-H in CCC(NC=O)OC 93.8; ΔH 204.9 - 206.4 = -1.5 kcal/mol

CCC(NC(=O)c1ccccc1)OC(C)=O + chloromethane (CCl) → CC(=O)OC(NC(=O)c1ccccc1)C(C)C + hydrogen chloride (Cl); broken C-H in CCC(NC(=O)c1ccccc1)OC(C)=O 99.5, C-Cl in chloromethane (CCl) 83.6; formed C-C in CC(=O)OC(NC(=O)c1ccccc1)C(C)C 89.0, H-Cl in hydrogen chloride (Cl) 103.0; ΔH 183.1 - 192.0 = -8.9 kcal/mol